A relaxed molecule: calculated positions (Å); atoms in the order of the SMILES, hydrogens last

# C=C[C@@H](F)C[C@H](C=C)OC(F)(F)F

23
C=C[C@@H](F)C[C@H](C=C)OC(F)(F)F
C -2.69 1.16 -0.30
C -2.34 0.19 0.55
C -1.22 0.32 1.52
F -1.71 0.05 2.80
C -0.10 -0.67 1.26
C 0.68 -0.37 0.00
C 1.68 -1.45 -0.30
C 1.62 -2.22 -1.38
O 1.37 0.89 0.24
C 1.54 1.68 -0.82
F 0.38 2.11 -1.33
F 2.23 2.74 -0.43
F 2.20 1.09 -1.81
H -2.17 2.11 -0.31
H -3.49 1.03 -1.02
H -2.87 -0.76 0.55
H -0.84 1.34 1.54
H 0.59 -0.65 2.11
H -0.51 -1.67 1.19
H 0.00 -0.24 -0.85
H 2.46 -1.59 0.45
H 2.33 -3.02 -1.54
H 0.85 -2.08 -2.13

Bonds of each atom but hydrogen, with their lengths:
C1: C2 1.34, H14 1.08, H15 1.08
C2: C1 1.34, C3 1.49, H16 1.09
C3: C2 1.49, F4 1.40, C5 1.52, H17 1.09
F4: C3 1.40
C5: C3 1.52, C6 1.51, H18 1.09, H19 1.08
C6: C5 1.51, C7 1.50, O9 1.46, H20 1.10
C7: C6 1.50, C8 1.33, H21 1.09
C8: C7 1.33, H22 1.08, H23 1.08
O9: C6 1.46, C10 1.33
C10: O9 1.33, F11 1.34, F12 1.32, F13 1.33
F11: C10 1.34
F12: C10 1.32
F13: C10 1.33

Double bonds: C1=C2, C7=C8

C3 [C@@H]: H17, F4, C5 clockwise seen from C2
C6 [C@H]: H20, C7, O9 anticlockwise seen from C5